# Bonds broken and formed (computed, isolated molecules, 298.15 K, bond dissociation enthalpies in kcal/mol, ±0.4 kcal/mol)

CC(=S)OCCl + F (hydrogen fluoride) → CC(F)=S + OCCl; broken C-O in CC(=S)OCCl 91.1, F-H in F (hydrogen fluoride) 136.3; formed C-F in CC(F)=S 112.8, O-H in OCCl 105.2; ΔH 227.4 - 218.0 = 9.4 kcal/mol

CC(=S)OC[SiH3] + C (methane) → C[SiH3] + COC(C)=S; broken Si-C in CC(=S)OC[SiH3] 81.5, C-H in C (methane) 104.7; formed Si-C in C[SiH3] 88.8, C-H in COC(C)=S 99.4; ΔH 186.2 - 188.2 = -2.0 kcal/mol

CCOC(=S)CC(F)F + Br (hydrogen bromide) → FC(F)CBr + CCOC=S; broken C-C in CCOC(=S)CC(F)F 90.2, Br-H in Br (hydrogen bromide) 87.2; formed C-Br in FC(F)CBr 70.1, C-H in CCOC=S 95.9; ΔH 177.4 - 166.0 = 11.4 kcal/mol